Computed conformers (gas phase, atoms numbered as in the SMILES, hydrogens last, machine-learned potential, ±0.4 kJ/mol)

O=C1OC[C@H](Cc2ccccc2)[C@@H]1CCl

| conformer | shape | ΔE (kJ/mol) |
| --- | --- | --- |
| 1 | C4-C5-C6-C7 179°; C5-C6-C7-C8 -53°; C5-C13-C14-Cl15 -59° | 0.0 |
| 2 | C4-C5-C6-C7 60°; C5-C6-C7-C8 79°; C5-C13-C14-Cl15 -62° | 0.3 |
| 3 | C4-C5-C6-C7 59°; C5-C6-C7-C8 -103°; C5-C13-C14-Cl15 80° | 4.2 |
| 4 | C4-C5-C6-C7 -66°; C5-C6-C7-C8 -118°; C5-C13-C14-Cl15 61° | 5.6 |
| 5 | C4-C5-C6-C7 66°; C5-C6-C7-C8 -105°; C5-C13-C14-Cl15 161° | 6.9 |

O=C1OC[C@H](Cc2ccccc2)[C@H]1S

| conformer | shape | ΔE (kJ/mol) |
| --- | --- | --- |
| 1 | C4-C5-C6-C7 67°; C5-C6-C7-C8 -106°; C5-C13-S14-H26 163° | 0.0 |
| 2 | C4-C5-C6-C7 -65°; C5-C6-C7-C8 93°; C5-C13-S14-H26 150° | 0.0 |
| 3 | C4-C5-C6-C7 61°; C5-C6-C7-C8 74°; C5-C13-S14-H26 147° | 0.7 |
| 4 | C4-C5-C6-C7 179°; C5-C6-C7-C8 -74°; C5-C13-S14-H26 142° | 2.7 |

O=C1OC[C@H](Cc2ccccc2)[C@@H]1S

| conformer | shape | ΔE (kJ/mol) |
| --- | --- | --- |
| 1 | C4-C5-C6-C7 173°; C5-C6-C7-C8 -78°; C5-C13-S14-H26 -161° | 0.0 |
| 2 | C4-C5-C6-C7 62°; C5-C6-C7-C8 80°; C5-C13-S14-H26 -162° | 0.4 |
| 3 | C4-C5-C6-C7 63°; C5-C6-C7-C8 -107°; C5-C13-S14-H26 -146° | 2.6 |
| 4 | C4-C5-C6-C7 -178°; C5-C6-C7-C8 124°; C5-C13-S14-H26 74° | 7.4 |
| 5 | C4-C5-C6-C7 65°; C5-C6-C7-C8 -106°; C5-C13-S14-H26 64° | 8.2 |

O=C1OC[C@H](Cc2ccccc2)[C@H]1[SiH3]

| conformer | shape | ΔE (kJ/mol) |
| --- | --- | --- |
| 1 | C4-C5-C6-C7 -177°; C5-C6-C7-C8 -73° | 0.0 |
| 2 | C4-C5-C6-C7 66°; C5-C6-C7-C8 74° | 0.5 |
| 3 | C4-C5-C6-C7 -178°; C5-C6-C7-C8 -71° | 1.9 |
| 4 | C4-C5-C6-C7 -66°; C5-C6-C7-C8 -90° | 3.2 |

O=C1OC[C@H](Cc2ccccc2)[C@@H]1[SiH3]

| conformer | shape | ΔE (kJ/mol) |
| --- | --- | --- |
| 1 | C4-C5-C6-C7 66°; C5-C6-C7-C8 -104° | 0.0 |
| 2 | C4-C5-C6-C7 175°; C5-C6-C7-C8 126° | 3.7 |
| 3 | C4-C5-C6-C7 175°; C5-C6-C7-C8 -53° | 5.9 |
| 4 | C4-C5-C6-C7 -37°; C5-C6-C7-C8 -82° | 13.9 |
| 5 | C4-C5-C6-C7 -58°; C5-C6-C7-C8 -108° | 14.9 |

O=C1OC[C@H](Cl)[C@@H]1Br

| conformer | shape | ΔE (kJ/mol) |
| --- | --- | --- |
| 1 | differs in other angles | 0.0 |
| 2 | differs in other angles | 5.4 |